# Enthalpies of homolysis, computed (isolated molecules, 298.15 K, ±2 kJ/mol)

## CNS(=O)(=O)CC=O

| bond | radicals formed | enthalpy of homolysis (kJ/mol) |
| --- | --- | --- |
| N-H | C[N]S(=O)(=O)CC=O + [H] | 423 |
| C-H | CNS(=O)(=O)[CH]C=O + [H] | 404 |
| C-H | [CH2]NS(=O)(=O)CC=O + [H] | 403 |
| C-H | CNS(=O)(=O)C[C]=O + [H] | 379 |
| C-N | [CH3] + [NH]S(=O)(=O)CC=O | 374 |
| C-C | [CH2]S(=O)(=O)NC + [CH]=O | 351 |
| N-S | C[NH] + O=CC[S](=O)=O | 322 |
| C-S | CN[S](=O)=O + [CH2]C=O | 272 |

## C=Cc1c(N)cnn1C

| bond | radicals formed | enthalpy of homolysis (kJ/mol) |
| --- | --- | --- |
| C-C | [CH]=C + Cn1[c]c(N)cn1 | 502 |
| C-H | C=Cc1c(N)[c]nn1C + [H] | 493 |
| C-H | [CH]=Cc1c(N)cnn1C + [H] | 466 |
| C-N | C=Cc1[c]cnn1C + [NH2] | 448 |
| C-H | C=[C]c1c(N)cnn1C + [H] | 427 |
| C-H | [CH2]n1ncc(N)c1C=C + [H] | 389 |
| N-H | C=Cc1c([NH])cnn1C + [H] | 358 |
| C-N | C=CC1=C(N)C=N[N]1 + [CH3] | 327 |

## C#CC(CCO)C(=O)NCC=C

| bond | radicals formed | enthalpy of homolysis (kJ/mol) |
| --- | --- | --- |
| C-H | [C]#CC(CCO)C(=O)NCC=C + [H] | 557 |
| C-C | [C]#C + C=CCNC(=O)[CH]CCO | 498 |
| C-H | [CH]=CCNC(=O)C(C#C)CCO + [H] | 467 |
| N-H | C#CC(CCO)C(=O)[N]CC=C + [H] | 462 |
| C-H | C#CC(CCO)C(=O)NC[C]=C + [H] | 458 |
| O-H | C#CC(CC[O])C(=O)NCC=C + [H] | 448 |
| C-N | C#CC([C]=O)CCO + C=CC[NH] | 426 |
| C-H | C#CC([CH]CO)C(=O)NCC=C + [H] | 415 |
| C-O | C#CC(C[CH2])C(=O)NCC=C + [OH] | 403 |
| C-H | C#CC(C[CH]O)C(=O)NCC=C + [H] | 393 |
| C-C | C#CC(CCO)C(=O)N[CH2] + [CH]=C | 392 |
| C-C | C#CC([CH2])C(=O)NCC=C + [CH2]O | 378 |
| C-N | C#CC(CCO)C([NH])=O + [CH2]C=C | 354 |
| C-H | C#C[C](CCO)C(=O)NCC=C + [H] | 349 |
| C-H | C#CC(CCO)C(=O)N[CH]C=C + [H] | 332 |
| C-C | C#C[CH]C(=O)NCC=C + [CH2]CO | 327 |
| C-C | C#C[CH]CCO + C=CCN[C]=O | 325 |

## CSc1ccc(CO)s1

| bond | radicals formed | enthalpy of homolysis (kJ/mol) |
| --- | --- | --- |
| C-H | CSc1[c]cc(CO)s1 + [H] | 485 |
| C-H | CSc1c[c]c(CO)s1 + [H] | 482 |
| O-H | CSc1ccc(C[O])s1 + [H] | 445 |
| C-C | CSc1cc[c]s1 + [CH2]O | 431 |
| C-H | [CH2]Sc1ccc(CO)s1 + [H] | 395 |
| C-S | C[S] + OCc1cc[c]s1 | 379 |
| C-H | CSc1ccc([CH]O)s1 + [H] | 343 |
| C-O | [CH2]c1ccc(SC)s1 + [OH] | 326 |
| C-S | [CH3] + OCc1ccc([S])s1 | 258 |